# Calculated geometry (isolated molecules, Å, at the energy minimum)

18
C8H6N4
C -1.0379 -0.3991 -1.4958
N 0.1508 2.8432 3.2963
C 0.8089 -0.6736 0.0362
C -1.5010 0.6559 -0.7234
C 0.5867 1.9232 2.7497
N -0.3738 -2.8814 -3.8081
H 1.7072 -1.2083 0.3147
H -1.5739 -0.7001 -2.3858
H -2.4020 1.1745 -1.0176
H 2.1575 0.9689 1.7827
N 0.0864 -2.4865 -2.8519
C -0.8214 1.0534 0.4242
C 0.3372 0.3857 0.8056
H -1.1911 1.8800 1.0143
C 1.1206 0.7593 2.0468
H 1.1340 -0.0788 2.7445
N 0.6866 -2.1531 -1.8240
C 0.1253 -1.0632 -1.1086
SMILES: N#CCc1cccc(N=[N+]=[N-])c1

28
C11H16O
H 1.5549 0.0073 -2.2118
C 0.8760 1.3702 1.7255
O -0.4276 0.4973 -2.5676
C -1.5111 -2.4716 0.2277
H -1.7009 1.3599 0.5393
H -1.4501 -3.5469 0.1358
C -0.3375 -1.7199 0.2812
H -3.6578 -2.4269 0.2451
C 0.8866 0.5278 0.4440
H 3.0263 0.3388 0.5232
H 1.2146 1.5953 -2.8797
H 0.0129 2.0334 1.7646
H 0.8506 0.7279 2.6061
H -0.7809 -0.1349 -1.9371
H 0.6100 -2.2349 0.2276
C -2.7476 -1.8464 0.2895
C 0.9295 1.4922 -0.7607
H 2.2687 -0.9349 -0.4274
C -2.8029 -0.4601 0.4071
H 2.1767 -0.9762 1.3334
H 1.8575 2.0668 -0.6805
C 2.1585 -0.3188 0.4637
C -1.6328 0.2834 0.4639
H -3.7585 0.0433 0.4479
C 0.8763 0.8635 -2.1478
H 1.7753 1.9857 1.7742
C -0.3744 -0.3301 0.4009
H 0.1079 2.2088 -0.6882
SMILES: CC(C)(CCO)c1ccccc1